## Isomers (calculated, isolated molecules, 298.15 K)

### C9H16S (±0.8 kJ/mol)

| isomer | relative enthalpy (kJ/mol) |
| --- | --- |
| CC(C)[C@H]1C[C@@H]2CC[C@H]2S1 | 79.9 |
| CC(C)[C@H]1C[C@H]2CC[C@@H]2S1 | 76.7 |
| CC(C)[C@H]1C[C@H]2CC[C@H]2S1 | 6.0 |
| CC(C)[C@H]1C[C@@H]2CC[C@@H]2S1 | 0.0 |

### C12H10O (±2 kJ/mol)

| isomer | relative enthalpy (kJ/mol) |
| --- | --- |
| C#CC/C=C/c1cccc(C=O)c1 | 34.0 |
| C#Cc1cccc(/C=C/C(C)=O)c1 | 0.5 |
| C#C/C=C/c1cccc(C(C)=O)c1 | 0.0 |

### C13H12N4OS (±3 kJ/mol)

| isomer | relative enthalpy (kJ/mol) |
| --- | --- |
| C[C@H](C#CSc1ccnnn1)c1cccnc1CO | 307.9 |
| C(=N\c1cc2nc3c(nc2cn1)CCO3)/[C@H]1CCS1 | 37.9 |
| CC(C)c1cc(Oc2nnsn2)cc2ncccc12 | 16.4 |
| O=C(N[C@H]1CSCc2cnccc21)c1ccnnc1 | 0.0 |

### C16H16O2 (±3 kJ/mol)

| isomer | relative enthalpy (kJ/mol) |
| --- | --- |
| C=CO[C@H](/C=C/Cc1ccccc1)c1ccco1 | 261.3 |
| COc1ccc(C/C=C\Oc2ccccc2)cc1 | 175.8 |
| COc1ccc([C@H]2O[C@@H]2c2ccc(C)cc2)cc1 | 172.4 |
| COc1ccc(/C=C/c2cccc(OC)c2)cc1 | 158.5 |
| COC(=O)CCc1cccc(-c2ccccc2)c1 | 0.0 |

### C13H18F2O4S (±1.3 kJ/mol)

| isomer | relative enthalpy (kJ/mol) |
| --- | --- |
| COC(=O)[C@]1(C(=O)O)CSCC[C@]1(F)/C(F)=C\C(C)C | 19.6 |
| COC(=O)[C@]1(C(=O)O)CSCC[C@@]1(F)/C(F)=C\C(C)C | 13.1 |
| COC(=O)[C@]1(C(=O)O)CSCC[C@@]1(F)/C(F)=C/C(C)C | 3.9 |
| COC(=O)[C@]1(C(=O)O)CSCC[C@]1(F)/C(F)=C/C(C)C | 0.0 |

### C7H14ClNO2S (±0.9 kJ/mol)

| isomer | relative enthalpy (kJ/mol) |
| --- | --- |
| CS[C@]1(Cl)C[C@@H](CN)CO[C@@H]1O | 8.0 |
| CS[C@]1(Cl)C[C@@H](CN)CO[C@H]1O | 6.0 |
| CS[C@]1(Cl)C[C@H](CN)CO[C@@H]1O | 0.6 |
| CS[C@]1(Cl)C[C@H](CN)CO[C@H]1O | 0.0 |